# Acidities, calculated (gas phase, 298.15 K, ±1.9 kJ/mol)

## CC(=O)NC=CC=[N+]=[N-]

ion formed: atom | deprotonation enthalpy (kJ/mol)
CC(=O)[N-]C=CC=[N+]=[N-]: N | 1438
[CH2-]C(=O)NC=CC=[N+]=[N-]: C | 1522

## CCC(=NC)B(O)O

CCC(=NC)B([O-])O: O | 1495

## O=[N+]([O-])C(Cl)CCl

O=[N+]([O-])[C-](Cl)CCl: C | 1409

## O=C(O)C1CCSC1

O=C([O-])C1CCSC1: O | 1419
O=C(O)[C-]1CCSC1: C | 1510